# Proton affinities, computed (isolated molecules, 298.15 K, ±2 kJ/mol)

## CC(=O)c1ccc2cccc(Br)c2c1

ion formed	atom	proton affinity (kJ/mol)
CC(=[OH+])c1ccc2cccc(Br)c2c1	O	868.0

## CC(=O)c1ccc2cccc(C#N)c2c1

ion formed	atom	proton affinity (kJ/mol)
CC(=[OH+])c1ccc2cccc(C#N)c2c1	O	852.7
CC(=O)c1ccc2cccc(C#[NH+])c2c1	N	819.2